Calculated enthalpies of homolysis (isolated molecules, 298.15 K, from a machine-learned potential, ±2 kJ/mol):

COc1nc(P(C)C)nc(C(=O)c2cocn2)c1C:

{"bond": "C-O", "radicals_formed": "methyl radical ([CH3]) + Cc1c([O])nc(P(C)C)nc1C(=O)c1cocn1", "enthalpy_of_homolysis_kj_per_mol": 324.4}
{"bond": "C-O", "radicals_formed": "methoxy radical (C[O]) + Cc1[c]nc(P(C)C)nc1C(=O)c1cocn1", "enthalpy_of_homolysis_kj_per_mol": 441.7}
{"bond": "C-P", "radicals_formed": "COc1n[c]nc(C(=O)c2cocn2)c1C + C[P]C", "enthalpy_of_homolysis_kj_per_mol": 347.9}
{"bond": "C-P", "radicals_formed": "COc1nc([P]C)nc(C(=O)c2cocn2)c1C + methyl radical ([CH3])", "enthalpy_of_homolysis_kj_per_mol": 302.3}
{"bond": "C-C", "radicals_formed": "COc1nc(P(C)C)n[c]c1C + O=[C]c1cocn1", "enthalpy_of_homolysis_kj_per_mol": 385.0}
{"bond": "C-C", "radicals_formed": "COc1nc(P(C)C)nc([C]=O)c1C + [c]1cocn1", "enthalpy_of_homolysis_kj_per_mol": 439.5}
{"bond": "C-C", "radicals_formed": "COc1[c]c(C(=O)c2cocn2)nc(P(C)C)n1 + methyl radical ([CH3])", "enthalpy_of_homolysis_kj_per_mol": 450.1}
{"bond": "C-H", "radicals_formed": "[CH2]Oc1nc(P(C)C)nc(C(=O)c2cocn2)c1C + hydrogen atom ([H])", "enthalpy_of_homolysis_kj_per_mol": 415.1}
{"bond": "C-H", "radicals_formed": "[CH2]P(C)c1nc(OC)c(C)c(C(=O)c2cocn2)n1 + hydrogen atom ([H])", "enthalpy_of_homolysis_kj_per_mol": 409.7}
{"bond": "C-H", "radicals_formed": "COc1nc(P(C)C)nc(C(=O)c2[c]ocn2)c1C + hydrogen atom ([H])", "enthalpy_of_homolysis_kj_per_mol": 501.2}
{"bond": "C-H", "radicals_formed": "COc1nc(P(C)C)nc(C(=O)c2co[c]n2)c1C + hydrogen atom ([H])", "enthalpy_of_homolysis_kj_per_mol": 498.3}
{"bond": "C-H", "radicals_formed": "[CH2]c1c(OC)nc(P(C)C)nc1C(=O)c1cocn1 + hydrogen atom ([H])", "enthalpy_of_homolysis_kj_per_mol": 373.7}

CC(C)(C[N+](=O)[O-])C1CC1:

{"bond": "C-C", "radicals_formed": "methyl radical ([CH3]) + C[C](C[N+](=O)[O-])C1CC1", "enthalpy_of_homolysis_kj_per_mol": 349.5}
{"bond": "C-C", "radicals_formed": "C[C](C)C1CC1 + [CH2][N+](=O)[O-]", "enthalpy_of_homolysis_kj_per_mol": 360.5}
{"bond": "C-C", "radicals_formed": "C[C](C)C[N+](=O)[O-] + [CH]1CC1", "enthalpy_of_homolysis_kj_per_mol": 393.5}
{"bond": "C-H", "radicals_formed": "[CH2]C(C)(C[N+](=O)[O-])C1CC1 + hydrogen atom ([H])", "enthalpy_of_homolysis_kj_per_mol": 427.2}
{"bond": "C-H", "radicals_formed": "CC(C)([CH][N+](=O)[O-])C1CC1 + hydrogen atom ([H])", "enthalpy_of_homolysis_kj_per_mol": 412.4}
{"bond": "C-H", "radicals_formed": "CC(C)(C[N+](=O)[O-])[C]1CC1 + hydrogen atom ([H])", "enthalpy_of_homolysis_kj_per_mol": 443.0}
{"bond": "C-H", "radicals_formed": "CC(C)(C[N+](=O)[O-])C1[CH]C1 + hydrogen atom ([H])", "enthalpy_of_homolysis_kj_per_mol": 453.8}
{"bond": "C-N", "radicals_formed": "[CH2]C(C)(C)C1CC1 + O=[N+][O-]", "enthalpy_of_homolysis_kj_per_mol": 263.7}